**Bond dissociation enthalpies, computed (isolated molecules, 298.15 K, ±2 kJ/mol)**

CS(=O)CP:

bond	radicals formed	bond dissociation enthalpy (kJ/mol)
C-S	[CH3] (methyl radical) + O=[S]CP	225.9
C-S	C[S]=O + [CH2]P	211.2
C-P	[CH2]S(C)=O + [PH2]	298.5
C-H	[CH2]S(=O)CP + [H] (hydrogen atom)	422.5
C-H	CS(=O)[CH]P + [H] (hydrogen atom)	398.0
P-H	CS(=O)C[PH] + [H] (hydrogen atom)	341.6

COC(=O)CC(=O)C(=O)Cc1cccs1:

bond	radicals formed	bond dissociation enthalpy (kJ/mol)
C-O	[CH3] (methyl radical) + [O]C(=O)CC(=O)C(=O)Cc1cccs1	379.0
C-O	C[O] (methoxy radical) + O=[C]CC(=O)C(=O)Cc1cccs1	425.6
C-C	CO[C]=O + [CH2]C(=O)C(=O)Cc1cccs1	360.6
C-C	[CH2]C(=O)OC + O=[C]C(=O)Cc1cccs1	332.7
C-C	COC(=O)C[C]=O + O=[C]Cc1cccs1	320.1
C-C	COC(=O)CC(=O)[C]=O + [CH2]c1cccs1	287.3
C-C	[CH2]C(=O)C(=O)CC(=O)OC + [c]1cccs1	422.9
C-H	[CH2]OC(=O)CC(=O)C(=O)Cc1cccs1 + [H] (hydrogen atom)	419.4
C-H	COC(=O)[CH]C(=O)C(=O)Cc1cccs1 + [H] (hydrogen atom)	398.5
C-H	COC(=O)CC(=O)C(=O)[CH]c1cccs1 + [H] (hydrogen atom)	329.1
C-H	COC(=O)CC(=O)C(=O)Cc1[c]ccs1 + [H] (hydrogen atom)	487.0
C-H	COC(=O)CC(=O)C(=O)Cc1c[c]cs1 + [H] (hydrogen atom)	483.3
C-H	COC(=O)CC(=O)C(=O)Cc1cc[c]s1 + [H] (hydrogen atom)	492.4

CC(=O)CCC(=O)C(O)C(F)(F)F:

bond	radicals formed	bond dissociation enthalpy (kJ/mol)
C-C	[CH3] (methyl radical) + O=[C]CCC(=O)C(O)C(F)(F)F	363.5
C-C	C[C]=O (acetyl radical) + [CH2]CC(=O)C(O)C(F)(F)F	361.5
C-C	[CH2]C(C)=O + [CH2]C(=O)C(O)C(F)(F)F	337.4
C-C	[CH2]CC(C)=O + O=[C]C(O)C(F)(F)F	381.1
C-C	CC(=O)CC[C]=O + O[CH]C(F)(F)F	342.4
C-O	CC(=O)CCC(=O)[CH]C(F)(F)F + [OH] (hydroxyl radical)	394.5
C-C	CC(=O)CCC(=O)[CH]O + F[C](F)F	329.5
C-F	CC(=O)CCC(=O)C(O)[C](F)F + [F] (fluorine atom)	529.0
C-H	[CH2]C(=O)CCC(=O)C(O)C(F)(F)F + [H] (hydrogen atom)	403.7
C-H	CC(=O)[CH]CC(=O)C(O)C(F)(F)F + [H] (hydrogen atom)	397.1
C-H	CC(=O)C[CH]C(=O)C(O)C(F)(F)F + [H] (hydrogen atom)	391.4
C-H	CC(=O)CCC(=O)[C](O)C(F)(F)F + [H] (hydrogen atom)	359.1
O-H	CC(=O)CCC(=O)C([O])C(F)(F)F + [H] (hydrogen atom)	457.7

CS(=O)C1C=CC=CC=C1:

bond	radicals formed	bond dissociation enthalpy (kJ/mol)
C-S	[CH3] (methyl radical) + O=[S]C1C=CC=CC=C1	227.2
C-S	C[S]=O + [CH]1C=CC=CC=C1	117.5
C-H	[CH2]S(=O)C1C=CC=CC=C1 + [H] (hydrogen atom)	420.3
C-H	CS(=O)[C]1C=CC=CC=C1 + [H] (hydrogen atom)	305.9
C-H	CS(=O)C1[C]=CC=CC=C1 + [H] (hydrogen atom)	452.9
C-H	CS(=O)C1C=[C]C=CC=C1 + [H] (hydrogen atom)	448.1
C-H	CS(=O)C1C=C[C]=CC=C1 + [H] (hydrogen atom)	454.1